Geometry and vibrations of FC(F)(F)c1ccc(C(F)(F)F)s1, C6H2F6S (calculated, isolated molecules, Å, at the energy minimum):

Vibrational wavenumbers, cm⁻¹: 11, 18, 70, 110, 158, 203, 253, 298, 367, 396, 429, 438, 507, 543, 559, 580, 638, 642, 674, 753, 757, 776, 841, 923, 1017, 1046, 1086, 1184, 1190, 1203, 1211, 1263, 1329, 1331, 1375, 1542, 1602, 3236, 3248
Zero-point energy: 48.3 kcal/mol
Entropy at 298.15 K (vibrations below 60 cm^-1 counted as 60): 440.2 J/(mol K)
Rotational constants (GHz): 1.837, 0.352, 0.329

15
C6H2F6S
F 1.009 -0.815 -3.231
C 0.586 -0.057 -1.074
H -0.855 -1.549 -1.652
F 0.261 0.421 3.367
S 0.918 0.916 0.297
F -1.005 1.969 2.587
C 1.438 0.031 -2.295
F 2.715 -0.265 -2.033
F -1.818 0.009 2.971
C -0.497 -0.869 -0.896
F 1.427 1.260 -2.822
H -1.942 -1.239 0.745
C -0.745 0.659 2.520
C -1.079 -0.702 0.386
C -0.414 0.230 1.130